Conformers of C[C@@]1(NC(F)(F)F)C[C@H]2CCC[C@@H]2N1 (computed, isolated molecules, atoms numbered as in the SMILES, hydrogens last, machine-learned potential, ±0.1 kcal/mol)

| conformer | shape | energy above the lowest (kcal/mol) |
| --- | --- | --- |
| 1 | C1-C2-N3-C4 180°; C2-N3-C4-F5 -63° | 0.00 |
| 2 | C1-C2-N3-C4 41°; C2-N3-C4-F5 165° | 1.12 |